## Calculated bond lengths and angles (isolated molecules, atoms numbered as in the SMILES, hydrogens last)

### OB(O)N1CC[C@@H](N[C@@H]2CC[C@H]3CCCCC[C@H]3N2)C1

bond	length (Å)
O1-B2	1.381
B2-O3	1.382
B2-N4	1.400
N4-C5	1.465
C5-C6	1.522
C6-C7	1.529
C7-N8	1.459
N8-C9	1.448
C9-C10	1.520
C10-C11	1.525
C11-C12	1.528
C12-C13	1.530
C13-C14	1.529
C14-C15	1.529
C15-C16	1.533
C16-C17	1.527
C17-C18	1.539
C18-N19	1.472
C7-C20	1.527
C20-N4	1.456
N19-C9	1.470
C18-C12	1.536
O1-H21	0.955
O3-H22	0.955
C5-H23	1.094
C5-H24	1.088
C6-H25	1.091
C6-H26	1.088
C7-H27	1.094
N8-H28	1.011
C9-H29	1.099
C10-H30	1.090
C10-H31	1.092
C11-H32	1.093
C11-H33	1.092
C12-H34	1.095
C13-H35	1.094
C13-H36	1.093
C14-H37	1.093
C14-H38	1.091
C15-H39	1.093
C15-H40	1.091
C16-H41	1.092
C16-H42	1.092
C17-H43	1.094
C17-H44	1.091
C18-H45	1.095
N19-H46	1.014
C20-H47	1.090
C20-H48	1.097

angle	value (degrees)
O1-B2-O3	124.1
O1-B2-N4	118.0
O3-B2-N4	117.9
B2-N4-C5	124.6
B2-N4-C20	124.3
C5-N4-C20	111.1
N4-C5-C6	103.5
C5-C6-C7	102.7
C6-C7-N8	114.5
C6-C7-C20	101.9
N8-C7-C20	111.6
C7-N8-C9	116.8
N8-C9-C10	111.5
N8-C9-N19	112.0

### OB(O)N1CC[C@@H](N[C@H]2CC[C@@H]3CCCCC[C@H]3N2)C1

bond	length (Å)
O1-B2	1.380
B2-O3	1.375
B2-N4	1.406
N4-C5	1.465
C5-C6	1.524
C6-C7	1.523
C7-N8	1.453
N8-C9	1.449
C9-C10	1.524
C10-C11	1.524
C11-C12	1.526
C12-C13	1.530
C13-C14	1.527
C14-C15	1.525
C15-C16	1.529
C16-C17	1.530
C17-C18	1.534
C18-N19	1.466
C7-C20	1.528
C20-N4	1.458
N19-C9	1.459
C18-C12	1.533
O1-H21	0.956
O3-H22	0.958
C5-H23	1.089
C5-H24	1.093
C6-H25	1.092
C6-H26	1.089
C7-H27	1.101
N8-H28	1.012
C9-H29	1.103
C10-H30	1.094
C10-H31	1.093
C11-H32	1.092
C11-H33	1.095
C12-H34	1.097
C13-H35	1.093
C13-H36	1.095
C14-H37	1.094
C14-H38	1.092
C15-H39	1.095
C15-H40	1.092
C16-H41	1.091
C16-H42	1.094
C17-H43	1.091
C17-H44	1.093
C18-H45	1.097
N19-H46	1.017
C20-H47	1.090
C20-H48	1.095

angle	value (degrees)
O1-B2-O3	117.9
O1-B2-N4	123.7
O3-B2-N4	118.5
B2-N4-C5	123.4
B2-N4-C20	125.4
C5-N4-C20	111.1
N4-C5-C6	103.8
C5-C6-C7	103.1
C6-C7-N8	112.0
C6-C7-C20	101.6
N8-C7-C20	114.2
C7-N8-C9	115.2
N8-C9-C10	109.9
N8-C9-N19	108.3

### OB(O)N1CC[C@@H]2C[C@H](Sc3ccncc3)SC[C@@H]21

bond	length (Å)
O1-B2	1.377
B2-O3	1.373
B2-N4	1.413
N4-C5	1.458
C5-C6	1.521
C6-C7	1.529
C7-C8	1.526
C8-C9	1.519
C9-S10	1.820
S10-C11	1.769
C11:C12	1.392
C12:C13	1.391
C13:N14	1.334
N14:C15	1.337
C15:C16	1.388
C9-S17	1.821
S17-C18	1.813
C18-C19	1.523
C19-N4	1.463
C19-C7	1.542
C16:C11	1.394
O1-H20	0.956
O3-H21	0.958
C5-H22	1.092
C5-H23	1.096
C6-H24	1.088
C6-H25	1.092
C7-H26	1.093
C8-H27	1.092
C8-H28	1.092
C9-H29	1.090
C12-H30	1.080
C13-H31	1.082
C15-H32	1.082
C16-H33	1.081
C18-H34	1.090
C18-H35	1.088
C19-H36	1.092

angle	value (degrees)
O1-B2-O3	117.9
O1-B2-N4	123.6
O3-B2-N4	118.4
B2-N4-C5	124.5
B2-N4-C19	123.2
C5-N4-C19	111.7
N4-C5-C6	103.7
C5-C6-C7	103.3
C6-C7-C8	112.9
C6-C7-C19	103.5
C8-C7-C19	113.8
C7-C8-C9	112.5
C8-C9-S10	112.1
C8-C9-S17	112.0

### OB(O)N1CC[C@@H]2C[C@H](Sc3ccncc3)SC[C@H]21

bond	length (Å)
O1-B2	1.377
B2-O3	1.373
B2-N4	1.413
N4-C5	1.468
C5-C6	1.529
C6-C7	1.520
C7-C8	1.516
C8-C9	1.529
C9-S10	1.804
S10-C11	1.756
C11:C12	1.396
C12:C13	1.386
C13:N14	1.337
N14:C15	1.333
C15:C16	1.391
C9-S17	1.818
S17-C18	1.814
C18-C19	1.517
C19-N4	1.463
C19-C7	1.525
C16:C11	1.392
O1-H20	0.956
O3-H21	0.958
C5-H22	1.094
C5-H23	1.092
C6-H24	1.092
C6-H25	1.088
C7-H26	1.098
C8-H27	1.092
C8-H28	1.093
C9-H29	1.093
C12-H30	1.081
C13-H31	1.082
C15-H32	1.083
C16-H33	1.080
C18-H34	1.087
C18-H35	1.092
C19-H36	1.097

angle	value (degrees)
O1-B2-O3	117.5
O1-B2-N4	123.0
O3-B2-N4	119.5
B2-N4-C5	123.2
B2-N4-C19	125.4
C5-N4-C19	110.2
N4-C5-C6	104.4
C5-C6-C7	101.3
C6-C7-C8	118.4
C6-C7-C19	102.0
C8-C7-C19	113.1
C7-C8-C9	109.5
C8-C9-S10	108.6
C8-C9-S17	112.7

### OB(O)N1CC[C@@H]2CCOC[C@@]21C(F)(F)F

bond	length (Å)
O1-B2	1.369
B2-O3	1.377
B2-N4	1.422
N4-C5	1.461
C5-C6	1.518
C6-C7	1.526
C7-C8	1.522
C8-C9	1.529
C9-O10	1.422
O10-C11	1.410
C11-C12	1.535
C12-C13	1.527
C13-F14	1.345
C13-F15	1.339
C13-F16	1.332
C12-N4	1.459
C12-C7	1.559
O1-H17	0.958
O3-H18	0.955
C5-H19	1.095
C5-H20	1.090
C6-H21	1.089
C6-H22	1.089
C7-H23	1.091
C8-H24	1.090
C8-H25	1.091
C9-H26	1.089
C9-H27	1.094
C11-H28	1.095
C11-H29	1.083

angle	value (degrees)
O1-B2-O3	116.8
O1-B2-N4	120.8
O3-B2-N4	122.4
B2-N4-C5	122.4
B2-N4-C12	127.7
C5-N4-C12	109.9
N4-C5-C6	103.4
C5-C6-C7	102.5
C6-C7-C8	115.3
C6-C7-C12	103.9
C8-C7-C12	111.4
C7-C8-C9	111.4
C8-C9-O10	112.3
C9-O10-C11	112.5

### OB(O)N1CC[C@@H]2CCOC[C@]21C(F)(F)F

bond	length (Å)
O1-B2	1.369
B2-O3	1.376
B2-N4	1.417
N4-C5	1.476
C5-C6	1.542
C6-C7	1.520
C7-C8	1.513
C8-C9	1.529
C9-O10	1.417
O10-C11	1.416
C11-C12	1.533
C12-C13	1.543
C13-F14	1.334
C13-F15	1.337
C13-F16	1.346
C12-N4	1.452
C12-C7	1.535
O1-H17	0.958
O3-H18	0.956
C5-H19	1.092
C5-H20	1.092
C6-H21	1.088
C6-H22	1.087
C7-H23	1.098
C8-H24	1.088
C8-H25	1.092
C9-H26	1.087
C9-H27	1.098
C11-H28	1.096
C11-H29	1.084

angle	value (degrees)
O1-B2-O3	117.8
O1-B2-N4	120.1
O3-B2-N4	122.0
B2-N4-C5	122.5
B2-N4-C12	127.7
C5-N4-C12	109.8
N4-C5-C6	106.1
C5-C6-C7	101.7
C6-C7-C8	123.5
C6-C7-C12	103.9
C8-C7-C12	113.4
C7-C8-C9	106.1
C8-C9-O10	113.0
C9-O10-C11	114.6